Acidities, calculated (gas phase, 298.15 K, machine-learned potential, ±0.8 kcal/mol)

CN(Cc1cncnc1)c1nsc(SC2CC(CN)C2(C)NN)n1:

ion formed	atom	deprotonation enthalpy (kcal/mol)
CN(Cc1cncnc1)c1nsc(SC2CC(CN)C2(C)[N-]N)n1	N	369.2
CN(Cc1cncnc1)c1nsc(SC2CC(CN)C2(C)N[NH-])n1	N	371.2
CN(Cc1cncnc1)c1nsc(SC2CC(C[NH-])C2(C)NN)n1	N	372.7

CN(Cc1nn[nH]n1)C(=O)Oc1cccc2c1NCOC2:

ion formed	atom	deprotonation enthalpy (kcal/mol)
CN(Cc1nn[n-]n1)C(=O)Oc1cccc2c1NCOC2	N	316.1
CN(Cc1nn[nH]n1)C(=O)Oc1cccc2c1[N-]COC2	N	352.6